**Geometry and vibrations, calculated (isolated molecules, Å, at the energy minimum)**

C=CC/N=C/C(C)(C)C, C8H15N:

24
C=CC/N=C/C(C)(C)C C8H15N
C 2.229 0.584 -2.464
C 1.263 -0.131 -3.038
C 0.159 -0.835 -2.307
N 0.311 -0.752 -0.869
C -0.590 -0.133 -0.231
C -0.577 0.051 1.263
C 0.659 -0.577 1.889
C -0.609 1.555 1.548
C -1.844 -0.597 1.826
H 2.282 0.688 -1.390
H 2.988 1.067 -3.061
H 1.237 -0.229 -4.118
H -0.808 -0.432 -2.642
H 0.177 -1.892 -2.585
H -1.452 0.314 -0.750
H 1.568 -0.125 1.495
H 0.636 -0.434 2.970
H 0.705 -1.644 1.676
H -0.666 1.731 2.622
H -1.476 2.026 1.082
H 0.290 2.041 1.168
H -2.740 -0.167 1.377
H -1.846 -1.671 1.638
H -1.897 -0.438 2.904

Vibrational wavenumbers, cm⁻¹: 27, 81, 98, 137, 210, 218, 269, 276, 291, 327, 345, 347, 441, 466, 533, 565, 646, 791, 912, 934, 941, 952, 960, 964, 975, 1009, 1017, 1041, 1056, 1071, 1136, 1244, 1249, 1261, 1322, 1324, 1370, 1397, 1400, 1404, 1431, 1448, 1482, 1488, 1489, 1492, 1504, 1511, 1524, 1694, 1728, 2958, 2965, 3026, 3028, 3039, 3049, 3102, 3105, 3110, 3112, 3116, 3129, 3150, 3162, 3248
Zero-point energy: 562.8 kJ/mol
Entropy at 298.15 K (vibrations below 60 cm^-1 counted as 60): 425.6 J/(mol K)
Rotational constants (GHz): 3.065, 0.819, 0.768

C=CC/N=C\C(C)(C)C, C8H15N:

24
C=CC/N=C\C(C)(C)C C8H15N
C -0.480 3.144 0.342
C -0.211 2.670 -0.872
C 0.680 1.499 -1.168
N 1.390 1.044 0.011
C 1.112 -0.050 0.596
C 0.072 -1.135 0.312
C 0.411 -1.888 -0.980
C -1.349 -0.567 0.260
C 0.142 -2.129 1.473
H -0.036 2.705 1.224
H -1.139 3.990 0.472
H -0.659 3.136 -1.743
H 0.089 0.727 -1.666
H 1.438 1.821 -1.886
H 1.734 -0.259 1.468
H 0.359 -1.250 -1.860
H -0.293 -2.710 -1.117
H 1.415 -2.308 -0.929
H -2.062 -1.388 0.166
H -1.505 0.112 -0.575
H -1.580 -0.022 1.175
H -0.098 -1.642 2.419
H -0.569 -2.940 1.319
H 1.139 -2.562 1.558

Vibrational wavenumbers, cm⁻¹: 47, 79, 144, 170, 197, 220, 246, 287, 298, 314, 378, 385, 395, 468, 562, 622, 657, 780, 877, 917, 938, 940, 954, 958, 963, 988, 1015, 1040, 1060, 1066, 1118, 1236, 1250, 1267, 1286, 1322, 1371, 1402, 1406, 1424, 1445, 1450, 1485, 1489, 1492, 1498, 1512, 1518, 1524, 1693, 1711, 3028, 3029, 3034, 3037, 3061, 3062, 3103, 3105, 3107, 3114, 3130, 3142, 3150, 3162, 3248
Zero-point energy: 564.5 kJ/mol
Entropy at 298.15 K (vibrations below 60 cm^-1 counted as 60): 419.7 J/(mol K)
Rotational constants (GHz): 2.829, 0.974, 0.934

C=CC/N=C/C1CC1, C7H11N:

19
C=CC/N=C/C1CC1 C7H11N
C -3.186 -0.667 1.612
C -2.179 0.184 1.803
C -0.738 -0.221 1.798
N 0.018 0.624 0.885
C 0.611 0.044 -0.074
C 1.403 0.780 -1.067
C 2.628 0.106 -1.638
C 1.412 0.273 -2.489
H -3.004 -1.718 1.428
H -4.214 -0.337 1.636
H -2.376 1.235 1.973
H -0.321 -0.070 2.796
H -0.650 -1.286 1.550
H 0.560 -1.046 -0.209
H 1.443 1.848 -0.914
H 3.485 0.730 -1.837
H 2.857 -0.885 -1.277
H 1.430 1.012 -3.274
H 0.822 -0.607 -2.702

Vibrational wavenumbers, cm⁻¹: 42, 81, 122, 149, 195, 319, 380, 441, 465, 495, 660, 780, 839, 880, 889, 936, 942, 958, 975, 1010, 1025, 1054, 1062, 1080, 1135, 1163, 1206, 1210, 1236, 1258, 1312, 1336, 1355, 1428, 1463, 1474, 1490, 1513, 1694, 1728, 2975, 2980, 3051, 3143, 3147, 3151, 3171, 3202, 3235, 3236, 3248
Zero-point energy: 432.6 kJ/mol
Entropy at 298.15 K (vibrations below 60 cm^-1 counted as 60): 384.9 J/(mol K)
Rotational constants (GHz): 6.423, 0.792, 0.755

C=CC/N=C\C1CC1, C7H11N:

19
C=CC/N=C\C1CC1 C7H11N
C 2.522 -0.315 0.145
C 1.964 -0.360 1.352
C 0.781 0.449 1.802
N 0.372 1.467 0.849
C -0.418 1.132 -0.091
C -0.997 -0.188 -0.402
C -1.268 -0.479 -1.862
C -2.410 -0.212 -0.942
H 3.373 -0.936 -0.093
H 2.150 0.346 -0.625
H 2.370 -1.028 2.103
H -0.038 -0.235 2.054
H 1.048 0.959 2.729
H -0.710 1.927 -0.781
H -0.686 -1.026 0.201
H -0.999 0.290 -2.571
H -1.103 -1.491 -2.197
H -2.916 0.739 -1.027
H -3.036 -1.038 -0.644

Vibrational wavenumbers, cm⁻¹: 42, 69, 129, 184, 252, 306, 338, 476, 549, 596, 657, 779, 836, 862, 892, 910, 938, 955, 974, 995, 1014, 1041, 1057, 1082, 1117, 1126, 1206, 1207, 1224, 1259, 1322, 1354, 1372, 1434, 1449, 1475, 1509, 1514, 1693, 1712, 2994, 3064, 3067, 3147, 3148, 3151, 3161, 3208, 3235, 3246, 3248
Zero-point energy: 434.1 kJ/mol
Entropy at 298.15 K (vibrations below 60 cm^-1 counted as 60): 379.9 J/(mol K)
Rotational constants (GHz): 3.874, 1.252, 1.104

C=CC/N=C/Oc1ccccc1, C10H11NO:

23
C=CC/N=C/Oc1ccccc1 C10H11NO
C -1.730 -2.625 0.034
C -0.624 -3.279 0.380
C 0.694 -2.632 0.691
N 0.643 -1.192 0.546
C 0.902 -0.518 1.576
O 0.884 0.834 1.616
C 0.495 1.485 0.447
C 1.471 1.986 -0.396
C 1.083 2.702 -1.524
C -0.265 2.905 -1.796
C -1.231 2.391 -0.937
C -0.854 1.677 0.194
H -1.734 -1.548 -0.057
H -2.645 -3.159 -0.178
H -0.635 -4.360 0.452
H 1.013 -2.937 1.697
H 1.443 -3.016 -0.005
H 1.172 -0.915 2.553
H 2.512 1.816 -0.165
H 1.837 3.101 -2.188
H -0.562 3.463 -2.672
H -2.280 2.549 -1.144
H -1.587 1.272 0.877

Vibrational wavenumbers, cm⁻¹: 16, 33, 62, 101, 155, 228, 260, 318, 340, 418, 453, 484, 524, 567, 595, 624, 698, 718, 788, 821, 842, 919, 935, 943, 981, 983, 1002, 1007, 1021, 1023, 1043, 1046, 1091, 1148, 1167, 1171, 1189, 1252, 1273, 1319, 1322, 1345, 1374, 1404, 1446, 1490, 1492, 1529, 1643, 1647, 1694, 1729, 2963, 3046, 3104, 3150, 3162, 3186, 3194, 3203, 3210, 3215, 3248
Zero-point energy: 492.6 kJ/mol
Entropy at 298.15 K (vibrations below 60 cm^-1 counted as 60): 437.9 J/(mol K)
Rotational constants (GHz): 1.720, 0.551, 0.483

C=CC/N=C\Oc1ccccc1, C10H11NO:

23
C=CC/N=C\Oc1ccccc1 C10H11NO
C -2.391 1.547 -1.891
C -3.159 0.876 -1.037
C -2.968 -0.554 -0.623
N -1.876 -1.206 -1.329
C -0.730 -1.164 -0.814
O -0.453 -0.590 0.397
C 0.875 -0.357 0.688
C 1.298 -0.624 1.983
C 2.616 -0.364 2.333
C 3.506 0.151 1.395
C 3.067 0.417 0.104
C 1.745 0.172 -0.257
H -2.602 2.579 -2.130
H -1.546 1.080 -2.375
H -4.009 1.370 -0.579
H -3.880 -1.107 -0.852
H -2.832 -0.589 0.462
H 0.125 -1.623 -1.300
H 0.593 -1.029 2.694
H 2.950 -0.570 3.340
H 4.532 0.347 1.670
H 3.748 0.828 -0.627
H 1.391 0.410 -1.250

Vibrational wavenumbers, cm⁻¹: 21, 34, 61, 104, 146, 233, 253, 294, 407, 420, 444, 495, 542, 561, 622, 656, 699, 706, 772, 841, 876, 899, 917, 933, 955, 983, 985, 1003, 1014, 1019, 1042, 1047, 1094, 1106, 1137, 1172, 1187, 1256, 1279, 1321, 1322, 1352, 1378, 1403, 1448, 1491, 1503, 1530, 1641, 1646, 1695, 1738, 3026, 3073, 3150, 3154, 3162, 3187, 3193, 3202, 3210, 3216, 3246
Zero-point energy: 493.5 kJ/mol
Entropy at 298.15 K (vibrations below 60 cm^-1 counted as 60): 437.2 J/(mol K)
Rotational constants (GHz): 2.351, 0.462, 0.433